Proton affinity by substituent, calculated (isolated molecules, 298.15 K, machine-learned potential, ±0.02 eV)

substituent: molecule | product | proton affinity (eV)
cyano: CCC(O)C(=O)OCC#N | CCC(O)C(=O)[OH+]CC#N | 7.549
trifluoromethyl: CCC(O)C(=O)OCC(F)(F)F | CCC(O)C(=O)[OH+]CC(F)(F)F | 7.679
bromo: CCC(O)C(=O)OCBr | CCC(O)C(=O)[OH+]CBr | 7.688
fluoro: CCC(O)C(=O)OCF | CCC(O)C(=O)[OH+]CF | 7.723
mercapto: CCC(O)C(=O)OCS | CCC(O)C(=O)[OH+]CS | 7.915
H: CCC(O)C(=O)OC | CCC(O)C(=O)[OH+]C | 7.947
ethynyl: C#CCOC(=O)C(O)CC | C#CC[OH+]C(=O)C(O)CC | 7.984
methoxy: CCC(O)C(=O)OCOC | CCC(O)C(=O)[OH+]COC | 7.990
formyl: CCC(O)C(=O)OCC=O | CCC(O)C(=O)[OH+]CC=O | 8.016
carboxy: CCC(O)C(=O)OCC(=O)O | CCC(O)C(=O)[OH+]CC(=O)O | 8.034
methyl: CCOC(=O)C(O)CC | CC[OH+]C(=O)C(O)CC | 8.095
methylthio: CCC(O)C(=O)OCSC | CCC(O)C(=O)[OH+]CSC | 8.132
methoxycarbonyl: CCC(O)C(=O)OCC(=O)OC | CCC(O)C(=O)[OH+]CC(=O)OC | 8.145
ethyl: CCCOC(=O)C(O)CC | CCC[OH+]C(=O)C(O)CC | 8.159
tert-butyl: CCC(O)C(=O)OCC(C)(C)C | CCC(O)C(=O)[OH+]CC(C)(C)C | 8.194
isopropyl: CCC(O)C(=O)OCC(C)C | CCC(O)C(=O)[OH+]CC(C)C | 8.207
cyclopropyl: CCC(O)C(=O)OCC1CC1 | CCC(O)C(=O)[OH+]CC1CC1 | 8.222
acetyl: CCC(O)C(=O)OCC(C)=O | CCC(O)C(=O)[OH+]CC(C)=O | 8.234
hydroxymethyl: CCC(O)C(=O)OCCO | CCC(O)C(=O)[OH+]CCO | 8.249
benzyl: CCC(O)C(=O)OCCc1ccccc1 | CCC(O)C(=O)[OH+]CCc1ccccc1 | 8.347